**Isomers (computed, gas phase, 298.15 K)**

C14H12N2O4S2 (±0.9 kcal/mol):

| isomer | ΔH relative to the lowest isomer listed (kcal/mol) |
| --- | --- |
| N#C[C@@H]1C[C@@]1(Oc1cccc(Oc2ccsc2)c1)S(N)(=O)=O | 0.0 |
| O=C(Oc1cc([N+](=O)[O-])cc2c1CCCCS2)c1cncs1 | 3.6 |

C11H17NO (±0.6 kcal/mol):

| isomer | ΔH relative to the lowest isomer listed (kcal/mol) |
| --- | --- |
| CC(C)(C)[C@@H](O)Cc1cccnc1 | 0.0 |
| c1coc(CCC2CCCCC2)n1 | 1.3 |
| c1c[nH]c(CC[C@@H]2CCCCO2)c1 | 7.5 |
| N#C[C@@H]1CCO[C@H]2CCCCC[C@H]12 | 7.6 |
| c1cc(CCC2CCNCC2)co1 | 19.5 |
| C#C[C@@H]1NCCC[C@@H]1[C@H](O)C1CC1 | 63.7 |

C8H9FN2O4 (±0.2 kcal/mol):

| isomer | ΔH relative to the lowest isomer listed (kcal/mol) |
| --- | --- |
| COC(=O)[C@@H]1C[C@]1(F)C(=O)OCNC#N | 0.0 |
| COC(=O)[C@@H]1C[C@@]1(F)C(=O)OCNC#N | 1.7 |